Calculated conformers (gas phase, atoms numbered as in the SMILES, hydrogens last, from a machine-learned potential, ±0.1 kcal/mol):

**C[Si](C)(C)[C@H](O)[C@H]1CNC[C@@H]1C(=O)Oc1ccsn1**

conformer: shape, ΔE (kcal/mol)
1: C1-Si2-C5-O6 -54°; Si2-C5-O6-H30 -169°; Si2-C5-C7-C8 -52°; C10-C11-C12-O13 -141°; C11-C12-O14-C15 178°, 0.00
2: C1-Si2-C5-O6 -169°; Si2-C5-O6-H30 -172°; Si2-C5-C7-C8 -50°; C10-C11-C12-O13 -6°; C11-C12-O14-C15 176°, 0.19
3: C1-Si2-C5-O6 -167°; Si2-C5-O6-H30 55°; Si2-C5-C7-C8 78°; C10-C11-C12-O13 -104°; C11-C12-O14-C15 -176°, 0.63
4: C1-Si2-C5-O6 -56°; Si2-C5-O6-H30 -62°; Si2-C5-C7-C8 -180°; C10-C11-C12-O13 -120°; C11-C12-O14-C15 -179°, 1.07
5: C1-Si2-C5-O6 53°; Si2-C5-O6-H30 -66°; Si2-C5-C7-C8 66°; C10-C11-C12-O13 -115°; C11-C12-O14-C15 -180°, 1.94

**C[Si](C)(C)[C@H](O)[C@@H]1CNC[C@H]1C(=O)Oc1ccsn1**

1: C1-Si2-C5-O6 -70°; Si2-C5-O6-H30 54°; Si2-C5-C7-C8 -179°; C10-C11-C12-O13 -112°; C11-C12-O14-C15 179°, 0.00
2: C1-Si2-C5-O6 -65°; Si2-C5-O6-H30 152°; Si2-C5-C7-C8 -178°; C10-C11-C12-O13 101°; C11-C12-O14-C15 179°, 0.10
3: C1-Si2-C5-O6 179°; Si2-C5-O6-H30 164°; Si2-C5-C7-C8 -169°; C10-C11-C12-O13 121°; C11-C12-O14-C15 -178°, 0.63
4: C1-Si2-C5-O6 -48°; Si2-C5-O6-H30 -101°; Si2-C5-C7-C8 -64°; C10-C11-C12-O13 144°; C11-C12-O14-C15 -176°; hydrogen bond O6-H···O13 2.12 Å, 0.73
5: C1-Si2-C5-O6 -53°; Si2-C5-O6-H30 62°; Si2-C5-C7-C8 -72°; C10-C11-C12-O13 72°; C11-C12-O14-C15 179°, 1.54

**C[Si](C)(C)[C@H](O)[C@@H]1CNC[C@@H]1C(=O)Oc1ccsn1**

1: C1-Si2-C5-O6 -147°; Si2-C5-O6-H30 -11°; Si2-C5-C7-C8 -164°; C10-C11-C12-O13 -20°; C11-C12-O14-C15 168°; hydrogen bond O6-H···N19 2.23 Å, 0.00
2: C1-Si2-C5-O6 -48°; Si2-C5-O6-H30 151°; Si2-C5-C7-C8 -53°; C10-C11-C12-O13 -30°; C11-C12-O14-C15 172°, 0.43
3: C1-Si2-C5-O6 71°; Si2-C5-O6-H30 -68°; Si2-C5-C7-C8 -61°; C10-C11-C12-O13 -50°; C11-C12-O14-C15 173°, 1.12
4: C1-Si2-C5-O6 -54°; Si2-C5-O6-H30 -69°; Si2-C5-C7-C8 -62°; C10-C11-C12-O13 -48°; C11-C12-O14-C15 174°, 1.13
5: C1-Si2-C5-O6 -48°; Si2-C5-O6-H30 71°; Si2-C5-C7-C8 -63°; C10-C11-C12-O13 -52°; C11-C12-O14-C15 178°, 1.97

**COc1ccc(CC(=O)CCO)cc1**

1: C1-O2-C3-C4 179°; C5-C6-C7-C8 -111°; C6-C7-C8-O9 -105°; C7-C8-C10-C11 -170°; C8-C10-C11-O12 -64°; hydrogen bond O12-H···O9 2.14 Å, 0.00
2: C1-O2-C3-C4 180°; C5-C6-C7-C8 61°; C6-C7-C8-O9 -109°; C7-C8-C10-C11 -173°; C8-C10-C11-O12 -64°; hydrogen bond O12-H···O9 2.15 Å, 0.08
3: C1-O2-C3-C4 -179°; C5-C6-C7-C8 -108°; C6-C7-C8-O9 -120°; C7-C8-C10-C11 172°; C8-C10-C11-O12 64°; hydrogen bond O12-H···O9 2.13 Å, 0.37
4: C1-O2-C3-C4 -180°; C5-C6-C7-C8 -69°; C6-C7-C8-O9 121°; C7-C8-C10-C11 -171°; C8-C10-C11-O12 -64°; hydrogen bond O12-H···O9 2.13 Å, 0.41
5: C1-O2-C3-C4 1°; C5-C6-C7-C8 -81°; C6-C7-C8-O9 14°; C7-C8-C10-C11 -173°; C8-C10-C11-O12 -64°; hydrogen bond O12-H···O9 2.14 Å, 1.37

**CC(C)C(C)(C)CCl**

1: C1-C2-C4-C5 -55°; C2-C4-C7-Cl8 -56°, 0.00
2: C1-C2-C4-C5 -179°; C2-C4-C7-Cl8 178°, 1.03
3: C1-C2-C4-C5 58°; C2-C4-C7-Cl8 -180°, 1.17
4: C1-C2-C4-C5 -39°; C2-C4-C7-Cl8 -64°, 1.85
5: C1-C2-C4-C5 70°; C2-C4-C7-Cl8 84°, 2.75

**COC(=O)[C@H]1CCCC[C@H]1Br**

1: C1-O2-C3-O4 -3°; O2-C3-C5-C6 -179°; C3 on C5 equatorial; Br11 on C10 axial, 0.00
2: C1-O2-C3-O4 2°; O2-C3-C5-C6 0°; C3 on C5 equatorial; Br11 on C10 axial, 0.63
3: C1-O2-C3-O4 -1°; O2-C3-C5-C6 106°; C3 on C5 axial; Br11 on C10 equatorial, 1.32
4: C1-O2-C3-O4 3°; O2-C3-C5-C6 -83°; C3 on C5 axial; Br11 on C10 equatorial, 2.76
5: C1-O2-C3-O4 -2°; O2-C3-C5-C6 -179°, 6.58